Conformers, computed (gas phase, atoms numbered as in the SMILES, hydrogens last, ±0.004 eV)

CN[C@H]1CC[C@H](CNC(N)=O)[C@H](C(C)C)C1

conformer: shape | ΔE (eV)
1: C1-N2-C3-C4 73°; C5-C6-C7-N8 59°; C6-C7-N8-C9 75°; C7-N8-C9-N10 -168°; N8-C9-N10-H30 -166°; N2 on C3 axial; C7 on C6 axial; C13 on C12 equatorial | 0.000
2: C1-N2-C3-C4 71°; C5-C6-C7-N8 62°; C6-C7-N8-C9 -100°; C7-N8-C9-N10 168°; N8-C9-N10-H30 32°; N2 on C3 axial; C7 on C6 axial; C13 on C12 equatorial | 0.006
3: C1-N2-C3-C4 71°; C5-C6-C7-N8 146°; C6-C7-N8-C9 -72°; C7-N8-C9-N10 168°; N8-C9-N10-H30 166°; N2 on C3 axial; C7 on C6 axial; C13 on C12 equatorial | 0.077
4: C1-N2-C3-C4 69°; C5-C6-C7-N8 56°; C6-C7-N8-C9 -102°; C7-N8-C9-N10 169°; N8-C9-N10-H30 165°; N2 on C3 axial; C7 on C6 axial; C13 on C12 equatorial | 0.112
5: C1-N2-C3-C4 70°; C5-C6-C7-N8 138°; C6-C7-N8-C9 -76°; C7-N8-C9-N10 -171°; N8-C9-N10-H30 -32°; N2 on C3 axial; C7 on C6 axial; C13 on C12 equatorial | 0.190

CN[C@H]1CC[C@H](CNC(N)=O)[C@@H](C(C)C)C1

1: C1-N2-C3-C4 62°; C5-C6-C7-N8 -68°; C6-C7-N8-C9 107°; C7-N8-C9-N10 173°; N8-C9-N10-H30 33°; N2 on C3 equatorial; C7 on C6 equatorial; C13 on C12 equatorial | 0.000
2: C1-N2-C3-C4 167°; C5-C6-C7-N8 -69°; C6-C7-N8-C9 -136°; C7-N8-C9-N10 -12°; N8-C9-N10-H30 -34°; N2 on C3 equatorial; C7 on C6 equatorial; C13 on C12 equatorial | 0.034
3: C1-N2-C3-C4 61°; C5-C6-C7-N8 -66°; C6-C7-N8-C9 -154°; C7-N8-C9-N10 -170°; N8-C9-N10-H30 -166°; N2 on C3 equatorial; C7 on C6 equatorial; C13 on C12 equatorial | 0.075
4: C1-N2-C3-C4 -67°; C5-C6-C7-N8 -69°; C6-C7-N8-C9 -128°; C7-N8-C9-N10 -16°; N8-C9-N10-H30 -34°; N2 on C3 equatorial; C7 on C6 equatorial; C13 on C12 equatorial | 0.114
5: C1-N2-C3-C4 74°; C5-C6-C7-N8 59°; C6-C7-N8-C9 73°; C7-N8-C9-N10 -169°; N8-C9-N10-H30 -166°; N2 on C3 axial; C7 on C6 axial; C13 on C12 axial | 0.122

CN[C@H]1CC[C@@H](CNC(N)=O)[C@@H](C(C)C)C1

1: C1-N2-C3-C4 167°; C5-C6-C7-N8 -58°; C6-C7-N8-C9 -74°; C7-N8-C9-N10 169°; N8-C9-N10-H30 32°; N2 on C3 equatorial; C7 on C6 axial; C13 on C12 equatorial | 0.000
2: C1-N2-C3-C4 167°; C5-C6-C7-N8 -61°; C6-C7-N8-C9 -85°; C7-N8-C9-N10 -172°; N8-C9-N10-H30 -32°; N2 on C3 equatorial; C7 on C6 axial; C13 on C12 equatorial | 0.015
3: C1-N2-C3-C4 63°; C5-C6-C7-N8 -57°; C6-C7-N8-C9 109°; C7-N8-C9-N10 173°; N8-C9-N10-H30 32°; N2 on C3 equatorial; C7 on C6 axial; C13 on C12 equatorial | 0.121
4: C1-N2-C3-C4 -63°; C5-C6-C7-N8 -148°; C6-C7-N8-C9 72°; C7-N8-C9-N10 -170°; N8-C9-N10-H30 -166°; N2 on C3 equatorial; C7 on C6 axial; C13 on C12 equatorial | 0.161
5: C1-N2-C3-C4 167°; C5-C6-C7-N8 -137°; C6-C7-N8-C9 75°; C7-N8-C9-N10 171°; N8-C9-N10-H30 31°; N2 on C3 equatorial; C7 on C6 axial; C13 on C12 equatorial | 0.178

NN(B(O)O)c1conn1

1: H11-N1-N2-B3 58°; N1-N2-B3-O4 180°; N2-B3-O4-H13 0°; N2-B3-O5-H14 180°; N1-N2-C6-C7 0°; hydrogen bond O4-H···N10 1.99 Å | 0.000
2: H11-N1-N2-B3 -122°; N1-N2-B3-O4 0°; N2-B3-O4-H13 0°; N2-B3-O5-H14 180°; N1-N2-C6-C7 180° | 0.006
3: H11-N1-N2-B3 -124°; N1-N2-B3-O4 0°; N2-B3-O4-H13 -179°; N2-B3-O5-H14 -179°; N1-N2-C6-C7 178° | 0.363
4: H11-N1-N2-B3 53°; N1-N2-B3-O4 5°; N2-B3-O4-H13 4°; N2-B3-O5-H14 -177°; N1-N2-C6-C7 144° | 0.374

15
NN(B(O)O)c1conn1 conformer 1, 0.000 eV
N -0.186 -1.799 -0.037
N -0.237 -0.392 0.153
B -1.192 0.226 1.036
O -1.267 1.563 1.245
O -2.043 -0.634 1.671
C 0.719 0.271 -0.584
C 1.673 -0.185 -1.434
O 2.348 0.885 -1.893
N 1.790 2.010 -1.310
N 0.843 1.638 -0.551
H -1.096 -2.098 -0.363
H -0.055 -2.228 0.871
H -0.613 2.058 0.735
H -2.649 -0.158 2.241
H 1.965 -1.156 -1.778

15
NN(B(O)O)c1conn1 conformer 2, 0.006 eV
N 0.396 1.863 -0.141
N 0.264 0.473 0.088
B 1.226 -0.126 0.965
O 2.207 0.626 1.526
O 1.118 -1.465 1.209
C -0.776 -0.190 -0.544
C -1.170 -1.491 -0.539
O -2.245 -1.589 -1.336
N -2.507 -0.315 -1.835
N -1.644 0.484 -1.365
H -0.466 2.319 0.133
H 0.491 2.017 -1.138
H 2.109 1.537 1.229
H 1.806 -1.767 1.803
H -0.810 -2.376 -0.055

15
NN(B(O)O)c1conn1 conformer 3, 0.363 eV
N -1.470 1.287 -0.488
N -0.376 0.506 -0.045
B 0.561 1.094 0.856
O 0.366 2.380 1.261
O 1.608 0.291 1.245
C -0.289 -0.794 -0.528
C 0.622 -1.790 -0.354
O 0.203 -2.852 -1.060
N -0.993 -2.489 -1.678
N -1.262 -1.295 -1.357
H -2.323 0.789 -0.263
H -1.432 1.334 -1.499
H 1.035 2.715 1.855
H 2.214 0.702 1.859
H 1.535 -1.878 0.196

15
NN(B(O)O)c1conn1 conformer 4, 0.374 eV
N 0.923 0.283 1.636
N 0.104 0.065 0.504
B -1.218 -0.466 0.600
O -1.819 -0.711 1.804
O -1.888 -0.753 -0.553
C 0.729 0.369 -0.703
C 0.648 -0.214 -1.922
O 1.399 0.491 -2.775
N 1.975 1.543 -2.020
N 1.561 1.456 -0.837
H 0.982 -0.559 2.192
H 0.572 1.052 2.190
H -1.300 -0.436 2.559
H -2.777 -1.061 -0.373
H 0.109 -1.059 -2.302

CO[C@H]1c2cnn(C)c2[C@]2(Br)C[C@H](CF)[C@@H](C(F)(F)F)[C@H]12

1: C1-O2-C3-C4 69°; C12-C13-C14-F15 -61°; C13-C16-C17-F18 55° | 0.000
2: C1-O2-C3-C4 -49°; C12-C13-C14-F15 -60°; C13-C16-C17-F18 54° | 0.015
3: C1-O2-C3-C4 68°; C12-C13-C14-F15 56°; C13-C16-C17-F18 55° | 0.032
4: C1-O2-C3-C4 170°; C12-C13-C14-F15 55°; C13-C16-C17-F18 -63° | 0.057

CO[C@H]1c2cnn(C)c2[C@]2(Br)C[C@@H](CF)[C@H](C(F)(F)F)[C@H]12

1: C1-O2-C3-C4 70°; C12-C13-C14-F15 -59°; C13-C16-C17-F18 -165° | 0.000
2: C1-O2-C3-C4 -48°; C12-C13-C14-F15 59°; C13-C16-C17-F18 75° | 0.003
3: C1-O2-C3-C4 69°; C12-C13-C14-F15 -179°; C13-C16-C17-F18 -71° | 0.073
4: C1-O2-C3-C4 68°; C12-C13-C14-F15 -61°; C13-C16-C17-F18 169° | 0.098
5: C1-O2-C3-C4 -47°; C12-C13-C14-F15 -60°; C13-C16-C17-F18 51° | 0.122